## Conformers, computed (gas phase, atoms numbered as in the SMILES, hydrogens last, ±0.1 kcal/mol)

### NS(=O)(=O)[C@H]1C[C@]2(/C=N\O)CN[C@@H]2[C@@H]1/C=N/O

conformer: shape | energy above the lowest (kcal/mol)
1: H18-N1-S2-O3 -16°; N1-S2-C5-C6 176°; C6-C7-C8-N9 72°; C8-N9-O10-H24 -178°; C13-C14-C15-N16 124° | 0.00
2: H18-N1-S2-O3 -146°; N1-S2-C5-C6 176°; C6-C7-C8-N9 -80°; C8-N9-O10-H24 180°; C13-C14-C15-N16 121° | 0.49
3: H18-N1-S2-O3 -52°; N1-S2-C5-C6 -179°; C6-C7-C8-N9 -80°; C8-N9-O10-H24 180°; C13-C14-C15-N16 135° | 0.51
4: H18-N1-S2-O3 141°; N1-S2-C5-C6 -68°; C6-C7-C8-N9 172°; C8-N9-O10-H24 -179°; C13-C14-C15-N16 117° | 1.36
5: H18-N1-S2-O3 4°; N1-S2-C5-C6 -67°; C6-C7-C8-N9 -80°; C8-N9-O10-H24 -179°; C13-C14-C15-N16 115° | 1.37

### CS(=O)(=O)/C=C(\O)CO

1: C1-S2-C5-C6 111°; C5-C6-O7-H14 2°; C5-C6-C8-O9 -4°; C6-C8-O9-H17 -76°; hydrogen bond O7-H···O3 1.74 Å | 0.00
2: C1-S2-C5-C6 111°; C5-C6-O7-H14 3°; C5-C6-C8-O9 6°; C6-C8-O9-H17 -169°; hydrogen bond O7-H···O3 1.74 Å | 0.45
3: C1-S2-C5-C6 111°; C5-C6-O7-H14 2°; C5-C6-C8-O9 127°; C6-C8-O9-H17 54°; hydrogen bond O7-H···O3 1.73 Å | 0.47
4: C1-S2-C5-C6 109°; C5-C6-O7-H14 4°; C5-C6-C8-O9 -129°; C6-C8-O9-H17 -50°; hydrogen bond O7-H···O3 1.73 Å | 0.66
5: C1-S2-C5-C6 59°; C5-C6-O7-H14 169°; C5-C6-C8-O9 -148°; C6-C8-O9-H17 78°; hydrogen bond O7-H···O9 2.07 Å | 7.41

### O=C[C@H]1C[C@H]1C1CCC1

1: O1-C2-C3-C4 -17°; C4-C5-C6-C7 156° | 0.00
2: O1-C2-C3-C4 150°; C4-C5-C6-C7 153° | 0.70
3: O1-C2-C3-C4 -17°; C4-C5-C6-C7 161° | 1.13
4: O1-C2-C3-C4 149°; C4-C5-C6-C7 156° | 1.66
5: O1-C2-C3-C4 153°; C4-C5-C6-C7 15° | 3.48

### N#C[C@](N)(CO)Cc1ccccc1

1: C2-C3-N4-H14 -45°; C2-C3-C5-O6 178°; C3-C5-O6-H18 -46°; C2-C3-C7-C8 -68°; C3-C7-C8-C9 84°; hydrogen bond O6-H···N4 2.26 Å | 0.00
2: C2-C3-N4-H14 73°; C2-C3-C5-O6 -180°; C3-C5-O6-H18 -48°; C2-C3-C7-C8 61°; C3-C7-C8-C9 90° | 0.42
3: C2-C3-N4-H14 -62°; C2-C3-C5-O6 64°; C3-C5-O6-H18 -178°; C2-C3-C7-C8 -65°; C3-C7-C8-C9 -91° | 2.02
4: C2-C3-N4-H14 -47°; C2-C3-C5-O6 69°; C3-C5-O6-H18 80°; C2-C3-C7-C8 -65°; C3-C7-C8-C9 85° | 2.02
5: C2-C3-N4-H14 178°; C2-C3-C5-O6 -62°; C3-C5-O6-H18 70°; C2-C3-C7-C8 -180°; C3-C7-C8-C9 -89° | 2.20

### ONCc1nnns1

1: H9-O1-N2-C3 122°; O1-N2-C3-C4 58°; N2-C3-C4-N5 127° | 0.00
2: H9-O1-N2-C3 127°; O1-N2-C3-C4 -79°; N2-C3-C4-N5 158° | 0.24
3: H9-O1-N2-C3 -125°; O1-N2-C3-C4 -179°; N2-C3-C4-N5 150° | 1.33
4: H9-O1-N2-C3 67°; O1-N2-C3-C4 -62°; N2-C3-C4-N5 2°; hydrogen bond O1-H···N5 2.11 Å | 2.00

### C[S@](=O)CC(=O)/C=C/S

1: C1-S2-C4-C5 38°; S2-C4-C5-O6 -99°; C4-C5-C7-C8 -11°; C7-C8-S9-H17 176° | 0.00
2: C1-S2-C4-C5 49°; S2-C4-C5-O6 -108°; C4-C5-C7-C8 175°; C7-C8-S9-H17 179° | 1.18
3: C1-S2-C4-C5 -167°; S2-C4-C5-O6 98°; C4-C5-C7-C8 10°; C7-C8-S9-H17 -176° | 1.52
4: C1-S2-C4-C5 -176°; S2-C4-C5-O6 114°; C4-C5-C7-C8 -177°; C7-C8-S9-H17 1° | 1.84
5: C1-S2-C4-C5 -77°; S2-C4-C5-O6 90°; C4-C5-C7-C8 178°; C7-C8-S9-H17 0° | 2.06